# Conformers (calculated, isolated molecules, atoms numbered as in the SMILES, hydrogens last, machine-learned potential, ±0.1 kcal/mol)

## N#CC[C@@H](CO)Cc1ccc([N+](=O)[O-])cc1

conformer: shape | relative energy (kcal/mol)
- 1: C2-C3-C4-C5 -67°; C3-C4-C5-O6 -60°; C4-C5-O6-H22 173°; C3-C4-C7-C8 57°; C4-C7-C8-C9 74° | 0.00
- 2: C2-C3-C4-C5 -66°; C3-C4-C5-O6 -174°; C4-C5-O6-H22 -176°; C3-C4-C7-C8 59°; C4-C7-C8-C9 75° | 0.80
- 3: C2-C3-C4-C5 178°; C3-C4-C5-O6 179°; C4-C5-O6-H22 170°; C3-C4-C7-C8 -59°; C4-C7-C8-C9 94° | 0.93
- 4: C2-C3-C4-C5 59°; C3-C4-C5-O6 60°; C4-C5-O6-H22 -169°; C3-C4-C7-C8 60°; C4-C7-C8-C9 -109° | 1.17
- 5: C2-C3-C4-C5 178°; C3-C4-C5-O6 -60°; C4-C5-O6-H22 177°; C3-C4-C7-C8 -58°; C4-C7-C8-C9 92° | 1.22

## COCC[C@@](N)(C#N)C(C)=O

- 1: C1-O2-C3-C4 -178°; O2-C3-C4-C5 60°; C3-C4-C5-N6 -77°; C4-C5-N6-H19 167°; C4-C5-C9-C10 166°; hydrogen bond N6-H···O2 2.08 Å | 0.00
- 2: C1-O2-C3-C4 169°; O2-C3-C4-C5 -62°; C3-C4-C5-N6 -175°; C4-C5-N6-H19 174°; C4-C5-C9-C10 49° | 0.96
- 3: C1-O2-C3-C4 -177°; O2-C3-C4-C5 56°; C3-C4-C5-N6 -75°; C4-C5-N6-H19 -61°; C4-C5-C9-C10 -161°; hydrogen bond N6-H···O2 2.16 Å | 1.08
- 4: C1-O2-C3-C4 76°; O2-C3-C4-C5 64°; C3-C4-C5-N6 -67°; C4-C5-N6-H19 49°; C4-C5-C9-C10 170°; hydrogen bond N6-H···O2 2.08 Å | 1.44
- 5: C1-O2-C3-C4 -179°; O2-C3-C4-C5 -58°; C3-C4-C5-N6 66°; C4-C5-N6-H19 79°; C4-C5-C9-C10 164°; hydrogen bond N6-H···O2 2.04 Å | 1.83

## CP(C)[C@@H]1[C@@H](Cl)CS[C@@H]1CCO

- 1: C1-P2-C4-C5 -88°; S8-C9-C10-C11 69°; C9-C10-C11-O12 64°; C10-C11-O12-H28 -174° | 0.00
- 2: C1-P2-C4-C5 -177°; S8-C9-C10-C11 -59°; C9-C10-C11-O12 -67°; C10-C11-O12-H28 -34° | 0.92
- 3: C1-P2-C4-C5 175°; S8-C9-C10-C11 53°; C9-C10-C11-O12 -87°; C10-C11-O12-H28 56° | 1.10
- 4: C1-P2-C4-C5 175°; S8-C9-C10-C11 66°; C9-C10-C11-O12 179°; C10-C11-O12-H28 174° | 1.70
- 5: C1-P2-C4-C5 21°; S8-C9-C10-C11 66°; C9-C10-C11-O12 60°; C10-C11-O12-H28 63° | 1.77

## CP(C)[C@@H]1[C@H](CCO)SC[C@@H]1Cl

- 1: C1-P2-C4-C5 -68°; C4-C5-C6-C7 171°; C5-C6-C7-O8 -64°; C6-C7-O8-H25 173° | 0.00
- 2: C1-P2-C4-C5 -171°; C4-C5-C6-C7 172°; C5-C6-C7-O8 -63°; C6-C7-O8-H25 -72° | 0.72
- 3: C1-P2-C4-C5 -171°; C4-C5-C6-C7 179°; C5-C6-C7-O8 -60°; C6-C7-O8-H25 91° | 0.83
- 4: C1-P2-C4-C5 -173°; C4-C5-C6-C7 -173°; C5-C6-C7-O8 88°; C6-C7-O8-H25 -52° | 1.40
- 5: C1-P2-C4-C5 -174°; C4-C5-C6-C7 82°; C5-C6-C7-O8 53°; C6-C7-O8-H25 170° | 2.14

## CP(C)[C@@H]1[C@H](Cl)CS[C@H]1CCO

- 1: C1-P2-C4-C5 -45°; S8-C9-C10-C11 64°; C9-C10-C11-O12 -77°; C10-C11-O12-H28 53° | 0.00
- 2: C1-P2-C4-C5 -45°; S8-C9-C10-C11 -53°; C9-C10-C11-O12 -57°; C10-C11-O12-H28 78° | 0.11
- 3: C1-P2-C4-C5 -44°; S8-C9-C10-C11 -57°; C9-C10-C11-O12 -62°; C10-C11-O12-H28 169° | 0.50
- 4: C1-P2-C4-C5 105°; S8-C9-C10-C11 -56°; C9-C10-C11-O12 -59°; C10-C11-O12-H28 81° | 0.56
- 5: C1-P2-C4-C5 -144°; S8-C9-C10-C11 57°; C9-C10-C11-O12 69°; C10-C11-O12-H28 -179° | 0.92

## Nc1cnn(/C=N/[C@@]2(Oc3nnn(/C=N/O)n3)CCNC2)n1

- 1: H23-N1-C2-C3 167°; N4-N5-C6-N7 178°; C6-N7-C8-O9 0°; N7-C8-O9-C10 77°; C8-O9-C10-N11 -10° | 0.00
- 2: H23-N1-C2-C3 -167°; N4-N5-C6-N7 0°; C6-N7-C8-O9 3°; N7-C8-O9-C10 -177°; C8-O9-C10-N11 5° | 0.43
- 3: H23-N1-C2-C3 -38°; N4-N5-C6-N7 0°; C6-N7-C8-O9 6°; N7-C8-O9-C10 75°; C8-O9-C10-N11 -17° | 0.49
- 4: H23-N1-C2-C3 -166°; N4-N5-C6-N7 1°; C6-N7-C8-O9 -4°; N7-C8-O9-C10 175°; C8-O9-C10-N11 3° | 0.88
- 5: H23-N1-C2-C3 -38°; N4-N5-C6-N7 179°; C6-N7-C8-O9 163°; N7-C8-O9-C10 -57°; C8-O9-C10-N11 -21° | 1.88